Conformers (calculated, gas phase, atoms numbered as in the SMILES, hydrogens last, machine-learned potential, ±0.4 kJ/mol)

**C=C/C=C\C(=O)OC[C@H]1CO1**

{"conformer": "1", "shape": "C1-C2-C3-C4 180°; C3-C4-C5-O6 1°; C4-C5-O7-C8 180°; C5-O7-C8-C9 -179°; O7-C8-C9-C10 -151°", "energy_above_the_lowest_kj_per_mol": 0.00}
{"conformer": "2", "shape": "C1-C2-C3-C4 -180°; C3-C4-C5-O6 -1°; C4-C5-O7-C8 178°; C5-O7-C8-C9 78°; O7-C8-C9-C10 85°", "energy_above_the_lowest_kj_per_mol": 0.56}
{"conformer": "3", "shape": "C1-C2-C3-C4 180°; C3-C4-C5-O6 0°; C4-C5-O7-C8 -180°; C5-O7-C8-C9 178°; O7-C8-C9-C10 96°", "energy_above_the_lowest_kj_per_mol": 1.56}
{"conformer": "4", "shape": "C1-C2-C3-C4 -179°; C3-C4-C5-O6 -169°; C4-C5-O7-C8 -180°; C5-O7-C8-C9 -173°; O7-C8-C9-C10 -148°", "energy_above_the_lowest_kj_per_mol": 5.24}
{"conformer": "5", "shape": "C1-C2-C3-C4 179°; C3-C4-C5-O6 180°; C4-C5-O7-C8 180°; C5-O7-C8-C9 75°; O7-C8-C9-C10 78°", "energy_above_the_lowest_kj_per_mol": 7.39}

**C=C/C=C/C(=O)OCCC=C**

{"conformer": "1", "shape": "C1-C2-C3-C4 180°; C3-C4-C5-O6 0°; C4-C5-O7-C8 -179°; C5-O7-C8-C9 82°; O7-C8-C9-C10 -179°", "energy_above_the_lowest_kj_per_mol": 0.00}
{"conformer": "2", "shape": "C1-C2-C3-C4 -179°; C3-C4-C5-O6 1°; C4-C5-O7-C8 -178°; C5-O7-C8-C9 79°; O7-C8-C9-C10 58°", "energy_above_the_lowest_kj_per_mol": 0.46}

**C=C/C=C\C(=O)OCCC=C**

{"conformer": "1", "shape": "C1-C2-C3-C4 -180°; C3-C4-C5-O6 -1°; C4-C5-O7-C8 -179°; C5-O7-C8-C9 82°; O7-C8-C9-C10 -179°", "energy_above_the_lowest_kj_per_mol": 0.00}
{"conformer": "2", "shape": "C1-C2-C3-C4 179°; C3-C4-C5-O6 -1°; C4-C5-O7-C8 178°; C5-O7-C8-C9 -79°; O7-C8-C9-C10 -57°", "energy_above_the_lowest_kj_per_mol": 0.46}
{"conformer": "3", "shape": "C1-C2-C3-C4 -180°; C3-C4-C5-O6 0°; C4-C5-O7-C8 179°; C5-O7-C8-C9 -83°; O7-C8-C9-C10 -173°", "energy_above_the_lowest_kj_per_mol": 0.50}
{"conformer": "4", "shape": "C1-C2-C3-C4 -179°; C3-C4-C5-O6 -1°; C4-C5-O7-C8 177°; C5-O7-C8-C9 -99°; O7-C8-C9-C10 64°", "energy_above_the_lowest_kj_per_mol": 0.56}
{"conformer": "5", "shape": "C1-C2-C3-C4 180°; C3-C4-C5-O6 2°; C4-C5-O7-C8 -180°; C5-O7-C8-C9 -176°; O7-C8-C9-C10 178°", "energy_above_the_lowest_kj_per_mol": 1.00}

**C=C/C=C/C(=O)OCCCl**

{"conformer": "1", "shape": "C1-C2-C3-C4 180°; C3-C4-C5-O6 -1°; C4-C5-O7-C8 179°; C5-O7-C8-C9 81°; O7-C8-C9-Cl10 175°", "energy_above_the_lowest_kj_per_mol": 0.00}
{"conformer": "2", "shape": "C1-C2-C3-C4 180°; C3-C4-C5-O6 -1°; C4-C5-O7-C8 180°; C5-O7-C8-C9 -79°; O7-C8-C9-Cl10 -63°", "energy_above_the_lowest_kj_per_mol": 0.38}
{"conformer": "3", "shape": "C1-C2-C3-C4 -180°; C3-C4-C5-O6 0°; C4-C5-O7-C8 -180°; C5-O7-C8-C9 180°; O7-C8-C9-Cl10 180°", "energy_above_the_lowest_kj_per_mol": 2.07}
{"conformer": "4", "shape": "C1-C2-C3-C4 180°; C3-C4-C5-O6 -1°; C4-C5-O7-C8 179°; C5-O7-C8-C9 -179°; O7-C8-C9-Cl10 68°", "energy_above_the_lowest_kj_per_mol": 2.11}
{"conformer": "5", "shape": "C1-C2-C3-C4 -180°; C3-C4-C5-O6 -177°; C4-C5-O7-C8 -179°; C5-O7-C8-C9 79°; O7-C8-C9-Cl10 63°", "energy_above_the_lowest_kj_per_mol": 2.20}

**C=C/C=C\C(=O)OCCCl**

{"conformer": "1", "shape": "C1-C2-C3-C4 -180°; C3-C4-C5-O6 -1°; C4-C5-O7-C8 179°; C5-O7-C8-C9 80°; O7-C8-C9-Cl10 175°", "energy_above_the_lowest_kj_per_mol": 0.00}
{"conformer": "2", "shape": "C1-C2-C3-C4 180°; C3-C4-C5-O6 2°; C4-C5-O7-C8 -180°; C5-O7-C8-C9 79°; O7-C8-C9-Cl10 64°", "energy_above_the_lowest_kj_per_mol": 0.53}
{"conformer": "3", "shape": "C1-C2-C3-C4 -180°; C3-C4-C5-O6 0°; C4-C5-O7-C8 180°; C5-O7-C8-C9 180°; O7-C8-C9-Cl10 180°", "energy_above_the_lowest_kj_per_mol": 1.86}
{"conformer": "4", "shape": "C1-C2-C3-C4 -180°; C3-C4-C5-O6 -2°; C4-C5-O7-C8 179°; C5-O7-C8-C9 -180°; O7-C8-C9-Cl10 68°", "energy_above_the_lowest_kj_per_mol": 2.05}
{"conformer": "5", "shape": "C1-C2-C3-C4 180°; C3-C4-C5-O6 160°; C4-C5-O7-C8 177°; C5-O7-C8-C9 -79°; O7-C8-C9-Cl10 -61°", "energy_above_the_lowest_kj_per_mol": 5.32}

**C=C/C=C/C(=O)OCN**

{"conformer": "1", "shape": "C1-C2-C3-C4 -180°; C3-C4-C5-O6 0°; C4-C5-O7-C8 -180°; C5-O7-C8-N9 179°; O7-C8-N9-H17 -61°", "energy_above_the_lowest_kj_per_mol": 0.00}
{"conformer": "2", "shape": "C1-C2-C3-C4 180°; C3-C4-C5-O6 -180°; C4-C5-O7-C8 -180°; C5-O7-C8-N9 -180°; O7-C8-N9-H17 61°", "energy_above_the_lowest_kj_per_mol": 2.30}
{"conformer": "3", "shape": "C1-C2-C3-C4 -31°; C3-C4-C5-O6 -1°; C4-C5-O7-C8 -180°; C5-O7-C8-N9 178°; O7-C8-N9-H17 -62°", "energy_above_the_lowest_kj_per_mol": 12.77}
{"conformer": "4", "shape": "C1-C2-C3-C4 180°; C3-C4-C5-O6 0°; C4-C5-O7-C8 -180°; C5-O7-C8-N9 178°; O7-C8-N9-H17 114°", "energy_above_the_lowest_kj_per_mol": 14.37}
{"conformer": "5", "shape": "C1-C2-C3-C4 -31°; C3-C4-C5-O6 -179°; C4-C5-O7-C8 179°; C5-O7-C8-N9 -179°; O7-C8-N9-H17 -61°", "energy_above_the_lowest_kj_per_mol": 15.07}